Heats of reaction (calculated, gas phase, 298.15 K, ±0.6 kcal/mol)

reaction: type; reaction enthalpy (kcal/mol)
- C#Cc1cc(CC)no1 + chlorine (ClCl) ⇌ C#Cc1cc(CCCl)no1 + hydrogen chloride (Cl): chlorination of a saturated carbon; -28.0
- C#Cc1cc(CC)no1 + chlorine (ClCl) ⇌ C#Cc1cc(C(C)Cl)no1 + hydrogen chloride (Cl): chlorination of a saturated carbon; -28.6
- C#Cc1cc(CC)no1 + chlorine (ClCl) ⇌ C#Cc1onc(CC)c1Cl + hydrogen chloride (Cl): chlorination of the aromatic ring; -25.6
- C#Cc1cc(CC)no1 + methane (C) ⇌ acetylene (C#C) + CCc1cc(C)on1: exchange of groups with methane; 3.3
- C#Cc1cc(CC)no1 + methane (C) ⇌ C#Cc1cc(C)no1 + ethane (CC): exchange of groups with methane; 2.3
- C#Cc1cc(CC)no1 + nitric acid (O[N+](=O)[O-]) ⇌ C#Cc1onc(CC)c1[N+](=O)[O-] + water (O): nitration of the aromatic ring with nitric acid; -23.5
- C#Cc1cc(CC)no1 + hydrogen ([H][H]) ⇌ C=Cc1cc(CC)no1: hydrogenation of the C#C bond to C=C; -44.8
- C#Cc1cc(CC)on1 + hydrogen ([H][H]) ⇌ C=Cc1cc(CC)on1: hydrogenation of the C#C bond to C=C; -44.6
- C#Cc1cc(CC)on1 + chlorine (ClCl) ⇌ C#Cc1cc(C(C)Cl)on1 + hydrogen chloride (Cl): chlorination of a saturated carbon; -27.5
- C#Cc1cc(CC)on1 + nitric acid (O[N+](=O)[O-]) ⇌ C#Cc1noc(CC)c1[N+](=O)[O-] + water (O): nitration of the aromatic ring with nitric acid; -23.6
- C#Cc1cc(CC)on1 + chlorine (ClCl) ⇌ C#Cc1noc(CC)c1Cl + hydrogen chloride (Cl): chlorination of the aromatic ring; -25.0
- C#Cc1cc(CC)on1 + methane (C) ⇌ C#Cc1cc(C)on1 + ethane (CC): exchange of groups with methane; 2.3
- C#Cc1cc(CC)on1 + chlorine (ClCl) ⇌ C#Cc1cc(CCCl)on1 + hydrogen chloride (Cl): chlorination of a saturated carbon; -27.5
- C#Cc1cc(Cl)no1 + nitric acid (O[N+](=O)[O-]) ⇌ C#Cc1onc(Cl)c1[N+](=O)[O-] + water (O): nitration of the aromatic ring with nitric acid; -18.7
- C#Cc1cc(Cl)no1 + hydrogen ([H][H]) ⇌ C=Cc1cc(Cl)no1: hydrogenation of the C#C bond to C=C; -45.5
- C#Cc1cc(Cl)no1 + chlorine (ClCl) ⇌ C#Cc1onc(Cl)c1Cl + hydrogen chloride (Cl): chlorination of the aromatic ring; -23.8
- C#Cc1cc(Cl)no1 + methane (C) ⇌ acetylene (C#C) + Cc1cc(Cl)no1: exchange of groups with methane; 2.3
- C#Cc1cc(F)no1 + hydrogen ([H][H]) ⇌ C=Cc1cc(F)no1: hydrogenation of the C#C bond to C=C; -45.5
- C#Cc1cc(F)no1 + chlorine (ClCl) ⇌ C#Cc1onc(F)c1Cl + hydrogen chloride (Cl): chlorination of the aromatic ring; -22.9
- C#Cc1cc(F)no1 + methane (C) ⇌ acetylene (C#C) + Cc1cc(F)no1: exchange of groups with methane; 2.2
- C#Cc1cc(F)no1 + nitric acid (O[N+](=O)[O-]) ⇌ C#Cc1onc(F)c1[N+](=O)[O-] + water (O): nitration of the aromatic ring with nitric acid; -18.2